Reaction enthalpies from bond strengths (calculated, isolated molecules, 298.15 K, bond dissociation enthalpies in kcal/mol, ±0.5 kcal/mol):

COCC(C)CC1CC1 + hydrogen bromide, Br -> bromomethane, CBr + COCCCC1CC1: ΔH 6.6 kcal/mol
  broken: C-C in COCC(C)CC1CC1 89.6, Br-H in hydrogen bromide, Br 87.2
  formed: C-Br in bromomethane, CBr 70.2, C-H in COCCCC1CC1 100.0

CCN1CCN(C(=O)OC)CC1 + methane, C -> CCN1CCN(C(C)=O)CC1 + methanol, CO: ΔH 11.8 kcal/mol
  broken: C-O in CCN1CCN(C(=O)OC)CC1 97.9, C-H in methane, C 104.7
  formed: C-C in CCN1CCN(C(C)=O)CC1 86.1, O-H in methanol, CO 104.7

CC(=O)NC(O)C(=O)OCC(F)(F)F + methane, C -> acetone, CC(C)=O + NC(O)C(=O)OCC(F)(F)F: ΔH 14.9 kcal/mol
  broken: C-N in CC(=O)NC(O)C(=O)OCC(F)(F)F 97.7, C-H in methane, C 104.7
  formed: C-C in acetone, CC(C)=O 84.2, N-H in NC(O)C(=O)OCC(F)(F)F 103.3

CC(=O)NCCBr + hydrogen sulfide, S -> CC(=O)NS + bromoethane, CCBr: ΔH 13.2 kcal/mol
  broken: N-C in CC(=O)NCCBr 94.5, S-H in hydrogen sulfide, S 90.9
  formed: N-S in CC(=O)NS 72.6, C-H in bromoethane, CCBr 99.6